Bond lengths and angles (computed, isolated molecules, atoms numbered as in the SMILES, hydrogens last):

O/N=C(\Cc1ccncc1)c1ccc(F)cc1

bond,length (Å)
O1-N2,1.402
N2=C3,1.283
C3-C4,1.504
C4-C5,1.511
C5:C6,1.391
C6:C7,1.389
C7:N8,1.335
N8:C9,1.335
C9:C10,1.390
C3-C11,1.478
C11:C12,1.400
C12:C13,1.386
C13:C14,1.385
C14-F15,1.342
C14:C16,1.380
C16:C17,1.391
C10:C5,1.392
C17:C11,1.396

angle,value (degrees)
O1-N2-C3,112.0
N2-C3-C4,123.7
N2-C3-C11,116.3
C4-C3-C11,120.0
C3-C4-C5,113.3
C4-C5-C6,122.0
C4-C5-C10,120.7
C6-C5-C10,117.3
C5-C6-C7,119.0
C6-C7-N8,124.1
C7-N8-C9,116.5
N8-C9-C10,123.8
C9-C10-C5,119.3
C3-C11-C12,120.8

O/N=C(/Cl)CC1CCC1

bond,length (Å)
O1-N2,1.406
N2=C3,1.273
C3-Cl4,1.729
C3-C5,1.493
C5-C6,1.520
C6-C7,1.544
C7-C8,1.545
C8-C9,1.545
C9-C6,1.545

angle,value (degrees)
O1-N2-C3,111.0
N2-C3-Cl4,114.7
N2-C3-C5,129.0
Cl4-C3-C5,116.3
C3-C5-C6,111.4
C5-C6-C7,118.2
C5-C6-C9,118.7
C7-C6-C9,88.2
C6-C7-C8,88.0
C7-C8-C9,88.2
C8-C9-C6,88.0

O/N=C(\Cl)CC1CCC1

bond,length (Å)
O1-N2,1.390
N2=C3,1.271
C3-Cl4,1.731
C3-C5,1.493
C5-C6,1.518
C6-C7,1.545
C7-C8,1.545
C8-C9,1.545
C9-C6,1.544

angle,value (degrees)
O1-N2-C3,113.5
N2-C3-Cl4,122.9
N2-C3-C5,120.4
Cl4-C3-C5,116.7
C3-C5-C6,112.4
C5-C6-C7,118.3
C5-C6-C9,117.9
C7-C6-C9,88.3
C6-C7-C8,88.1
C7-C8-C9,88.3
C8-C9-C6,88.2

O/N=C(/Cl)CCl

bond,length (Å)
O1-N2,1.397
N2=C3,1.273
C3-Cl4,1.718
C3-C5,1.491
C5-Cl6,1.783

angle,value (degrees)
O1-N2-C3,111.3
N2-C3-Cl4,116.1
N2-C3-C5,127.2
Cl4-C3-C5,116.7
C3-C5-Cl6,110.1

O/N=C(\F)CCCl

bond,length (Å)
O1-N2,1.394
N2=C3,1.265
C3-F4,1.334
C3-C5,1.485
C5-C6,1.518
C6-Cl7,1.782

angle,value (degrees)
O1-N2-C3,111.9
N2-C3-F4,122.5
N2-C3-C5,122.8
F4-C3-C5,114.7
C3-C5-C6,112.7
C5-C6-Cl7,111.2

O/N=C(\F)CCl

bond,length (Å)
O1-N2,1.390
N2=C3,1.267
C3-F4,1.326
C3-C5,1.480
C5-Cl6,1.783

angle,value (degrees)
O1-N2-C3,111.8
N2-C3-F4,123.2
N2-C3-C5,121.2
F4-C3-C5,115.6
C3-C5-Cl6,110.6